# Electron affinities of radicals, calculated (gas phase, 298.15 K, ±0.02 eV)

radical,anion,electron affinity (eV)
N#C[CH]CN=C[SiH3],N#C[CH-]CN=C[SiH3],1.840
O=C([CH]B(O)O)OC(=O)Cc1ccco1,O=C([CH-]B(O)O)OC(=O)Cc1ccco1,3.181
[O]B(O)CC(=O)OC(=O)Cc1ccco1,O=C(CB([O-])O)OC(=O)Cc1ccco1,3.461
O=C([CH]c1ccco1)OC(=O)CB(O)O,O=C([CH-]c1ccco1)OC(=O)CB(O)O,2.567
[O]c1nc(Br)co1,[O-]c1nc(Br)co1,2.858
[C]#CCCNC(=O)C(N)[N+](=O)[O-],[C-]#CCCNC(=O)C(N)[N+](=O)[O-],3.626
C#CCC[N]C(=O)C(N)[N+](=O)[O-],C#CCC[N-]C(=O)C(N)[N+](=O)[O-],3.547